Calculated positions (Å), a relaxed molecule. Atoms in the order of the SMILES, hydrogens last

atom x y z
C1 1.844 0.782 -4.716
O2 1.876 1.294 -3.400
C3 1.029 0.727 -2.500
C4 1.062 1.260 -1.210
C5 0.246 0.753 -0.217
C6 -0.634 -0.311 -0.479
C7 -1.518 -0.911 0.518
C8 -1.625 -0.660 1.827
O9 -0.895 0.300 2.473
C10 -0.971 0.276 3.880
C11 0.067 -0.657 4.458
F12 0.068 -0.523 5.809
F13 -0.252 -1.944 4.176
C14 -0.657 -0.823 -1.777
C15 0.160 -0.321 -2.786
H16 0.861 0.917 -5.169
H17 2.582 1.348 -5.276
H18 2.110 -0.277 -4.736
H19 1.739 2.079 -1.010
H20 0.284 1.185 0.770
H21 -2.185 -1.682 0.157
H22 -2.321 -1.208 2.449
H23 -0.766 1.284 4.232
H24 -1.958 -0.035 4.229
H25 1.071 -0.466 4.081
H26 -1.328 -1.639 -2.008
H27 0.107 -0.752 -3.773

Bonds of each atom but hydrogen, with their lengths:
C1: O2 1.412, H16 1.091, H17 1.086, H18 1.092
O2: C1 1.412, C3 1.360
C3: O2 1.360, C4 1.396, C15 1.391
C4: C3 1.396, C5 1.382, H19 1.081
C5: C4 1.382, C6 1.405, H20 1.078
C6: C5 1.405, C7 1.461, C14 1.396
C7: C6 1.461, C8 1.337, H21 1.082
C8: C7 1.337, O9 1.368, H22 1.082
O9: C8 1.368, C10 1.409
C10: O9 1.409, C11 1.511, H23 1.087, H24 1.092
C11: C10 1.511, F12 1.358, F13 1.356, H25 1.089
F12: C11 1.358
F13: C11 1.356
C14: C6 1.396, C15 1.392, H26 1.081
C15: C3 1.391, C14 1.392, H27 1.078

Double bond: C7=C8
Aromatic bonds: C3:C4, C3:C15, C4:C5, C5:C6, C6:C14, C14:C15

SMILES: COc1ccc(/C=C\OCC(F)F)cc1